# Calculated electron affinities of radicals (gas phase, 298.15 K, ±2 kJ/mol)

radical: anion; electron affinity (kJ/mol)
- [NH]C(=O)c1ccc(O)nc1: [NH-]C(=O)c1ccc(O)nc1; 309.6
- NC(=O)c1ccc([O])nc1: NC(=O)c1ccc([O-])nc1; 314.2